**Bonds broken and formed (computed, gas phase, 298.15 K, bond dissociation enthalpies in kJ/mol, ±2 kJ/mol)**

CC(C)(C)c1cnc(Cc2ccccc2)nc1 + ammonia (N) -> CC(C)(C)c1cnc(N)nc1 + toluene (Cc1ccccc1); broken C-C in CC(C)(C)c1cnc(Cc2ccccc2)nc1 377, N-H in ammonia (N) 449; formed C-N in CC(C)(C)c1cnc(N)nc1 463, C-H in toluene (Cc1ccccc1) 375; ΔH 826 - 838 = -12 kJ/mol

C=C(C)C(C)(N)C#N + chloromethane (CCl) -> methylamine (CN) + C=C(C)C(C)(Cl)C#N; broken N-C in C=C(C)C(C)(N)C#N 278, C-Cl in chloromethane (CCl) 350; formed N-C in methylamine (CN) 352, C-Cl in C=C(C)C(C)(Cl)C#N 252; ΔH 628 - 604 = 24 kJ/mol